Isomers (calculated, gas phase, 298.15 K)

**C11H13NO3 (±0.03 eV)**

isomer	ΔH relative to the lowest isomer listed (eV)
O=C(COc1ccccc1)/N=C/CCO	1.698
O=C(OCc1ccncc1)OCC1CC1	1.611
Nc1ccc(CO/C=C/CC(=O)O)cc1	1.039
COCC(=O)Nc1cccc(C(C)=O)c1	0.737
NC(=O)C[C@H](CC=O)Oc1ccccc1	0.710
CN(CC(=O)O)C(=O)Cc1ccccc1	0.000

**C12H23N4O5PS2 (±0.015 eV)**

isomer	ΔH relative to the lowest isomer listed (eV)
C=C[C@H](c1cncn1CS(=O)(=O)N[P@](C)CCCO)S(=O)(=O)NC	0.126
C=C[C@H](c1cncn1CS(=O)(=O)N[P@@](C)CCCO)S(=O)(=O)NC	0.000

**C12H14N2O6S (±0.013 eV)**

isomer	ΔH relative to the lowest isomer listed (eV)
N[C@H]1[C@H]2[C@@H](SC=O)NC[C@]2(Oc2ccco2)O[C@@H]1C(=O)O	0.660
N[C@H]1[C@H]2[C@H](SC=O)NC[C@]2(Oc2ccco2)O[C@@H]1C(=O)O	0.538
N[C@H]1[C@H]2[C@@H](SC=O)NC[C@@]2(Oc2ccco2)O[C@@H]1C(=O)O	0.020
N[C@H]1[C@H]2[C@@H](SC=O)NC[C@@]2(Oc2ccco2)O[C@H]1C(=O)O	0.000